Distorted molecules, calculated positions (bohr) and forces (hartree/bohr, ±0.00018). Atoms in the order of the SMILES, hydrogens last

C[C@@H](CN)N=[N+]=[N-]

Energy above the relaxed shape: 0.0276 hartree

15
positions, forces
C 0.549 2.914 1.097 0.0109 -0.0069 0.0300
C 0.011 0.497 -0.268 0.0026 -0.0307 -0.0267
C 1.729 -1.842 0.473 0.0132 0.0850 0.0464
N 1.328 -4.154 -0.652 0.0159 -0.0114 -0.0708
N -2.560 -0.537 0.145 -0.0589 0.0426 -0.0263
N -4.360 0.978 -0.801 0.0858 -0.0518 0.0393
N -5.897 2.259 -1.459 -0.0256 0.0133 -0.0107
H 2.475 3.563 0.745 -0.0006 -0.0014 -0.0038
H 0.461 2.547 3.183 -0.0047 0.0074 -0.0166
H -0.723 4.425 0.550 -0.0037 0.0007 0.0018
H 0.379 0.746 -2.300 -0.0067 0.0027 -0.0006
H 3.647 -1.039 0.180 -0.0055 -0.0145 0.0036
H 1.376 -1.946 2.522 0.0079 -0.0058 -0.0021
H 1.674 -3.838 -2.639 -0.0098 -0.0162 0.0393
H -0.518 -4.437 -0.495 -0.0209 -0.0131 -0.0029

CS/C=C\Cl

Energy above the relaxed shape: 0.0636 hartree

10
positions, forces
C 0.118 -3.490 -0.111 0.0713 -0.0189 -0.0111
S 1.964 -0.468 -0.462 0.0110 -0.0425 -0.0052
C -0.427 1.581 0.321 -0.0101 -0.2338 -0.0044
C -0.313 3.810 0.220 0.0407 0.2656 -0.0180
Cl 2.677 5.448 -0.744 -0.0265 -0.0195 0.0113
H -1.363 -3.702 -1.298 -0.0481 0.0113 -0.0501
H -0.720 -3.583 1.658 -0.0023 -0.0049 0.0416
H 1.217 -5.331 -0.654 -0.0063 0.0413 0.0208
H -2.053 0.416 0.496 -0.0224 0.0078 0.0127
H -1.625 5.330 0.507 -0.0074 -0.0065 0.0024